## Isomers of C6H10O3S, computed (gas phase, 298.15 K, from a machine-learned potential, ±0.2 kcal/mol)

| isomer | ΔH relative to the lowest isomer listed (kcal/mol) |
| --- | --- |
| C=C(/C=C/S(C)(=O)=O)CO | 0.0 |
| C=C(/C=C\S(C)(=O)=O)CO | 4.1 |